# Calculated conformers of CN(C)c1ccc(N(C)C)nc1 (gas phase, atoms numbered as in the SMILES, hydrogens last, machine-learned potential, ±0.1 kcal/mol)

conformer  shape                               energy above the lowest (kcal/mol)
1          C1-N2-C4-C5 57°; C6-C7-N8-C9 18°    0.00
2          C1-N2-C4-C5 172°; C6-C7-N8-C9 164°  0.10
3          C1-N2-C4-C5 167°; C6-C7-N8-C9 -18°  0.32